# Computed heats of reaction (isolated molecules, 298.15 K, ±0.5 kcal/mol)

reaction: ΔH (kcal/mol); ΔG (kcal/mol)
C=CC1NC1CO -> C=CC1NC1=C + water, O: 17.0; 5.3
C=CC1NC1CO + bromine, BrBr -> OCC1NC1C(Br)CBr: -28.3; -17.3
C=CC1NC1CO + hydrogen bromide, Br -> OCC1NC1CCBr: -17.2; -6.9
C=CC1NC1CO + methane, C -> C=CC1NC1C + methanol, CO: 6.2; 3.7
C=CC1NC1CO + hydrogen chloride, Cl -> OCC1NC1CCCl: -15.3; -4.8
C=CC1NC1CO -> C=CC1NC1C=O + hydrogen, [H][H]: 15.7; 6.7
C=CC1NC1CO + 1,3-butadiene, C=CC=C -> OCC1NC1C1CC=CCC1: -40.7; -26.2
C=CC1NC1CO + hydrogen, [H][H] -> CCC1NC1CO: -31.1; -22.6